# Conformers, calculated (isolated molecules, atoms numbered as in the SMILES, hydrogens last, ±0.4 kJ/mol)

## COC[C@H](O)CC(F)(F)F

conformer	shape	ΔE (kJ/mol)
1	C1-O2-C3-C4 179°; O2-C3-C4-O5 -54°; C3-C4-O5-H17 45°; C3-C4-C6-C7 -65°; C4-C6-C7-F8 -171°; hydrogen bond O5-H···O2 2.15 Å	0.0
2	C1-O2-C3-C4 -178°; O2-C3-C4-O5 60°; C3-C4-O5-H17 -45°; C3-C4-C6-C7 -66°; C4-C6-C7-F8 -168°; hydrogen bond O5-H···O2 2.26 Å	0.7
3	C1-O2-C3-C4 175°; O2-C3-C4-O5 -57°; C3-C4-O5-H17 49°; C3-C4-C6-C7 -165°; C4-C6-C7-F8 57°	3.2
4	C1-O2-C3-C4 -172°; O2-C3-C4-O5 62°; C3-C4-O5-H17 -50°; C3-C4-C6-C7 -173°; C4-C6-C7-F8 171°	4.4
5	C1-O2-C3-C4 -81°; O2-C3-C4-O5 -50°; C3-C4-O5-H17 36°; C3-C4-C6-C7 -72°; C4-C6-C7-F8 -174°; hydrogen bond O5-H···O2 2.15 Å	4.6

## COC[C@H](O)CCO

conformer	shape	ΔE (kJ/mol)
1	C1-O2-C3-C4 -83°; O2-C3-C4-O5 -52°; C3-C4-O5-H15 39°; C3-C4-C6-C7 177°; C4-C6-C7-O8 -74°; hydrogen bond O5-H···O2 2.20 Å; hydrogen bond O8-H···O5 1.99 Å	0.0
2	C1-O2-C3-C4 -175°; O2-C3-C4-O5 60°; C3-C4-O5-H15 -47°; C3-C4-C6-C7 -175°; C4-C6-C7-O8 66°; hydrogen bond O5-H···O2 2.27 Å	4.5
3	C1-O2-C3-C4 175°; O2-C3-C4-O5 -61°; C3-C4-O5-H15 46°; C3-C4-C6-C7 61°; C4-C6-C7-O8 -77°; hydrogen bond O5-H···O2 2.25 Å	4.8
4	C1-O2-C3-C4 176°; O2-C3-C4-O5 -57°; C3-C4-O5-H15 50°; C3-C4-C6-C7 -173°; C4-C6-C7-O8 65°	4.8
5	C1-O2-C3-C4 176°; O2-C3-C4-O5 -57°; C3-C4-O5-H15 47°; C3-C4-C6-C7 -176°; C4-C6-C7-O8 177°; hydrogen bond O5-H···O2 2.24 Å	4.9

## COC[C@H](O)CN(C)C

conformer	shape	ΔE (kJ/mol)
1	C1-O2-C3-C4 178°; O2-C3-C4-O5 -176°; C3-C4-O5-H16 -151°; C3-C4-C6-N7 167°; C4-C6-N7-C8 -163°; hydrogen bond O5-H···N7 2.12 Å	0.0
2	C1-O2-C3-C4 -90°; O2-C3-C4-O5 70°; C3-C4-O5-H16 -154°; C3-C4-C6-N7 170°; C4-C6-N7-C8 -162°; hydrogen bond O5-H···N7 2.11 Å	3.0
3	C1-O2-C3-C4 178°; O2-C3-C4-O5 -57°; C3-C4-O5-H16 48°; C3-C4-C6-N7 -56°; C4-C6-N7-C8 -69°; hydrogen bond O5-H···O2 2.24 Å	4.6
4	C1-O2-C3-C4 82°; O2-C3-C4-O5 -177°; C3-C4-O5-H16 -151°; C3-C4-C6-N7 167°; C4-C6-N7-C8 -163°; hydrogen bond O5-H···N7 2.13 Å	5.6
5	C1-O2-C3-C4 -84°; O2-C3-C4-O5 -53°; C3-C4-O5-H16 39°; C3-C4-C6-N7 -60°; C4-C6-N7-C8 167°; hydrogen bond O5-H···O2 2.21 Å	9.9

## COC[C@H](O)COC(C)=O

conformer	shape	ΔE (kJ/mol)
1	C1-O2-C3-C4 177°; O2-C3-C4-O5 52°; C3-C4-O5-H17 -47°; C3-C4-C6-O7 63°; C4-C6-O7-C8 -92°; hydrogen bond O5-H···O2 2.21 Å	0.0
2	C1-O2-C3-C4 177°; O2-C3-C4-O5 -172°; C3-C4-O5-H17 -154°; C3-C4-C6-O7 -154°; C4-C6-O7-C8 -77°; hydrogen bond O5-H···O10 1.89 Å	0.7
3	C1-O2-C3-C4 -179°; O2-C3-C4-O5 -173°; C3-C4-O5-H17 -143°; C3-C4-C6-O7 60°; C4-C6-O7-C8 88°; hydrogen bond O5-H···O10 2.02 Å	0.8
4	C1-O2-C3-C4 -177°; O2-C3-C4-O5 58°; C3-C4-O5-H17 -44°; C3-C4-C6-O7 -62°; C4-C6-O7-C8 178°; hydrogen bond O5-H···O2 2.24 Å	2.6
5	C1-O2-C3-C4 179°; O2-C3-C4-O5 -57°; C3-C4-O5-H17 46°; C3-C4-C6-O7 -64°; C4-C6-O7-C8 -180°; hydrogen bond O5-H···O2 2.23 Å	3.3

## COC[C@H](O)COOC

conformer	shape	ΔE (kJ/mol)
1	C1-O2-C3-C4 178°; O2-C3-C4-O5 -173°; C3-C4-O5-H16 -165°; C3-C4-C6-O7 -166°; C4-C6-O7-O8 -67°; hydrogen bond O5-H···O8 2.01 Å	0.0
2	C1-O2-C3-C4 178°; O2-C3-C4-O5 -178°; C3-C4-O5-H16 -167°; C3-C4-C6-O7 169°; C4-C6-O7-O8 70°; hydrogen bond O5-H···O7 2.27 Å	0.7
3	C1-O2-C3-C4 176°; O2-C3-C4-O5 -56°; C3-C4-O5-H16 44°; C3-C4-C6-O7 -63°; C4-C6-O7-O8 -180°; hydrogen bond O5-H···O2 2.21 Å	3.7
4	C1-O2-C3-C4 174°; O2-C3-C4-O5 -59°; C3-C4-O5-H16 45°; C3-C4-C6-O7 49°; C4-C6-O7-O8 175°; hydrogen bond O5-H···O2 2.25 Å	4.5
5	C1-O2-C3-C4 179°; O2-C3-C4-O5 -57°; C3-C4-O5-H16 45°; C3-C4-C6-O7 -62°; C4-C6-O7-O8 -177°; hydrogen bond O5-H···O2 2.22 Å	4.5

## COC[C@H](O)CSC

conformer	shape	ΔE (kJ/mol)
1	C1-O2-C3-C4 178°; O2-C3-C4-O5 -175°; C3-C4-O5-H15 -167°; C3-C4-C6-S7 175°; C4-C6-S7-C8 73°	0.0
2	C1-O2-C3-C4 -180°; O2-C3-C4-O5 57°; C3-C4-O5-H15 -44°; C3-C4-C6-S7 -67°; C4-C6-S7-C8 -75°; hydrogen bond O5-H···O2 2.23 Å	1.5
3	C1-O2-C3-C4 177°; O2-C3-C4-O5 -56°; C3-C4-O5-H15 46°; C3-C4-C6-S7 -170°; C4-C6-S7-C8 -79°; hydrogen bond O5-H···O2 2.20 Å	3.0
4	C1-O2-C3-C4 178°; O2-C3-C4-O5 -55°; C3-C4-O5-H15 45°; C3-C4-C6-S7 -64°; C4-C6-S7-C8 -177°; hydrogen bond O5-H···O2 2.19 Å	4.4
5	C1-O2-C3-C4 -180°; O2-C3-C4-O5 -176°; C3-C4-O5-H15 -70°; C3-C4-C6-S7 72°; C4-C6-S7-C8 100°	5.2